Calculated geometry (isolated molecules, Å, at the energy minimum)

15
C2H7O5P
O 1.69 -1.07 -0.69
H 2.67 1.32 0.58
P 0.39 -0.27 -0.28
O -2.48 -1.02 -1.10
O -0.17 0.59 -1.32
H 1.74 2.04 1.91
C -2.01 -1.04 0.19
H -2.14 -0.08 0.70
H 1.24 2.32 0.23
O -0.60 -1.37 0.25
H -2.03 -0.29 -1.55
C 1.68 1.61 0.92
O 0.84 0.45 1.04
H 1.67 -1.33 -1.61
H -2.50 -1.84 0.73
SMILES: CO[P@@](=O)(O)OCO